# Reaction enthalpies from bond strengths, computed (gas phase, 298.15 K, bond dissociation enthalpies in kJ/mol, machine-learned potential, ±2 kJ/mol)

NC(=O)C1CCC2(C(=O)NC3CCCC3)CCOC2C1 + chloromethane, CCl -> methane, C + NC(=O)C1CC2OCCC2(C(=O)NC2CCCC2)CC1Cl: ΔH -29.8 kJ/mol
  broken: H-C in NC(=O)C1CCC2(C(=O)NC3CCCC3)CCOC2C1 403.6, C-Cl in chloromethane, CCl 349.7
  formed: H-C in methane, C 438.0, C-Cl in NC(=O)C1CC2OCCC2(C(=O)NC2CCCC2)CC1Cl 345.1

CS(=O)(=O)c1ncc[nH]1 + chloromethane, CCl -> Cn1ccnc1S(C)(=O)=O + hydrogen chloride, Cl: ΔH -21.8 kJ/mol
  broken: N-H in CS(=O)(=O)c1ncc[nH]1 417.5, C-Cl in chloromethane, CCl 349.7
  formed: N-C in Cn1ccnc1S(C)(=O)=O 357.9, H-Cl in hydrogen chloride, Cl 431.1

CC(=O)Oc1nc(F)cs1 + methane, C -> methyl acetate, COC(C)=O + Fc1cscn1: ΔH 12.2 kJ/mol
  broken: O-C in CC(=O)Oc1nc(F)cs1 411.0, C-H in methane, C 438.0
  formed: O-C in methyl acetate, COC(C)=O 364.8, C-H in Fc1cscn1 472.0